Conformers, calculated (gas phase, atoms numbered as in the SMILES, hydrogens last, machine-learned potential, ±0.1 kcal/mol)

C#CC[C@@H]1C[C@@H]1/C=C/CN:

conformer: shape | ΔE (kcal/mol)
- 1: C2-C3-C4-C5 153°; C5-C6-C7-C8 14°; C7-C8-C9-N10 117°; C8-C9-N10-H22 174° | 0.00
- 2: C2-C3-C4-C5 152°; C5-C6-C7-C8 22°; C7-C8-C9-N10 0°; C8-C9-N10-H22 -60° | 0.22
- 3: C2-C3-C4-C5 154°; C5-C6-C7-C8 18°; C7-C8-C9-N10 -124°; C8-C9-N10-H22 65° | 0.26
- 4: C2-C3-C4-C5 -82°; C5-C6-C7-C8 19°; C7-C8-C9-N10 122°; C8-C9-N10-H22 175° | 0.68
- 5: C2-C3-C4-C5 -85°; C5-C6-C7-C8 22°; C7-C8-C9-N10 123°; C8-C9-N10-H22 176° | 0.70

C#CC[C@@H]1C[C@@H]1/C=C\CN:

- 1: C2-C3-C4-C5 160°; C5-C6-C7-C8 -168°; C7-C8-C9-N10 124°; C8-C9-N10-H22 60° | 0.00
- 2: C2-C3-C4-C5 159°; C5-C6-C7-C8 -174°; C7-C8-C9-N10 116°; C8-C9-N10-H22 61° | 0.02
- 3: C2-C3-C4-C5 155°; C5-C6-C7-C8 61°; C7-C8-C9-N10 -129°; C8-C9-N10-H22 -177° | 1.54
- 4: C2-C3-C4-C5 154°; C5-C6-C7-C8 60°; C7-C8-C9-N10 -122°; C8-C9-N10-H22 54° | 1.56
- 5: C2-C3-C4-C5 -87°; C5-C6-C7-C8 -158°; C7-C8-C9-N10 132°; C8-C9-N10-H22 179° | 1.70

C#CC[C@@H]1C[C@H]1/C=C\CN:

- 1: C2-C3-C4-C5 36°; C5-C6-C7-C8 -149°; C7-C8-C9-N10 126°; C8-C9-N10-H22 -65° | 0.00
- 2: C2-C3-C4-C5 153°; C5-C6-C7-C8 -151°; C7-C8-C9-N10 130°; C8-C9-N10-H22 -66° | 0.53
- 3: C2-C3-C4-C5 38°; C5-C6-C7-C8 133°; C7-C8-C9-N10 -120°; C8-C9-N10-H22 -63° | 1.63
- 4: C2-C3-C4-C5 36°; C5-C6-C7-C8 148°; C7-C8-C9-N10 -125°; C8-C9-N10-H22 -177° | 1.80
- 5: C2-C3-C4-C5 154°; C5-C6-C7-C8 -57°; C7-C8-C9-N10 127°; C8-C9-N10-H22 -66° | 2.09

O=S(=O)(N[C@@H]1CCCC[C@@H]2NCN[C@H]21)c1ccc2c(c1)CNCC2:

- 1: O1-S2-N4-C5 51°; S2-N4-C5-C6 -95°; O1-S2-C15-C16 168° | 0.00
- 2: O1-S2-N4-C5 -178°; S2-N4-C5-C6 -98°; O1-S2-C15-C16 34° | 0.44
- 3: O1-S2-N4-C5 -175°; S2-N4-C5-C6 -96°; O1-S2-C15-C16 -146° | 1.13
- 4: O1-S2-N4-C5 -167°; S2-N4-C5-C6 -126°; O1-S2-C15-C16 137° | 1.31
- 5: O1-S2-N4-C5 -169°; S2-N4-C5-C6 -112°; O1-S2-C15-C16 138° | 1.49